Computed reaction enthalpies from bond strengths (gas phase, 298.15 K, bond dissociation enthalpies in kcal/mol, ±0.6 kcal/mol):

N#Cc1c[nH]c(Cc2ccccc2)n1 + CCl -> C + N#Cc1c[nH]c(Cc2ccccc2Cl)n1
Broken: H-C in N#Cc1c[nH]c(Cc2ccccc2)n1 112.7, C-Cl in CCl 83.6
Formed: H-C in C 104.7, C-Cl in N#Cc1c[nH]c(Cc2ccccc2Cl)n1 97.8
ΔH = 196.3 - 202.5 = -6.2 kcal/mol

N#Cc1c[nH]c(N)n1 + N -> N#CN + Nc1ncc[nH]1
Broken: C-C in N#Cc1c[nH]c(N)n1 139.2, N-H in N 107.2
Formed: C-N in N#CN 116.9, C-H in Nc1ncc[nH]1 117.8
ΔH = 246.4 - 234.7 = 11.7 kcal/mol